## Calculated reaction thermochemistry (gas phase, 298.15 K, ±0.7 kcal/mol)

reaction	type	reaction enthalpy (kcal/mol)	ΔG (kcal/mol)
CC(=O)CCON=O + water (O) -> CC(=O)CCO + O=NO	hydrolysis of the nitrite	3.0	2.1
O=C(NCC1CC1)c1cccc(F)c1 + hydrogen ([H][H]) -> CCCCNC(=O)c1cccc(F)c1	opening of the three-membered ring with hydrogen	-36.0	-28.2
O=Cc1cc(C=O)c(Cc2ccccc2)o1 + chlorine (ClCl) -> O=Cc1oc(Cc2ccccc2)c(C=O)c1Cl + hydrogen chloride (Cl)	chlorination of the aromatic ring	-25.1	-24.4
C=C(C)C=CC1CC1NC(C)=O + hydrogen ([H][H]) -> C=C(C)CCC1CC1NC(C)=O	hydrogenation of the C=C bond	-24.2	-16.0
CC(=O)NC(O)C(=O)OCCl + chlorine (ClCl) -> CC(=O)NC(O)(Cl)C(=O)OCCl + hydrogen chloride (Cl)	chlorination of a saturated carbon	-31.5	-30.4
O=C(O)C([SiH3])C[SiH3] + methane (C) -> acetic acid (CC(=O)O) + [SiH3]CC[SiH3]	exchange of groups with methane	2.1	-0.2
C=C(C)CNC(=O)CC(C)(C)C + hydrogen chloride (Cl) -> CC(C)(C)CC(=O)NCC(C)(C)Cl	addition of hydrogen chloride to the C=C bond	-19.8	-8.1